# Rocket cut from silver chloride, Ag16Cl16, calculated

Root-mean-square spreads of the atoms along three axes (Å): as cut 5.0 × 2.6 × 1.7, relaxed 3.4 × 2.5 × 1.7

Energy released: 11.8 eV, ±2%